# Effects of one substituent (calculated, gas phase, 298.15 K, from a machine-learned potential, ±0.5 kcal/mol)

## Bond dissociation enthalpy

substituent,molecule,product,bond dissociation enthalpy (kcal/mol)
vinyl,C=CCOC(=O)NCCO,C=C[CH]OC(=O)NCCO + [H],83.0
ethynyl,C#CCOC(=O)NCCO,C#C[CH]OC(=O)NCCO + [H],87.2
formyl,O=CCOC(=O)NCCO,O=C[CH]OC(=O)NCCO + [H],87.6
phenyl,O=C(NCCO)OCc1ccccc1,O=C(NCCO)O[CH]c1ccccc1 + [H],88.3
cyano,N#CCOC(=O)NCCO,N#C[CH]OC(=O)NCCO + [H],89.9
acetyl,CC(=O)COC(=O)NCCO,CC(=O)[CH]OC(=O)NCCO + [H],90.3
carboxy,O=C(O)COC(=O)NCCO,O=C(O)[CH]OC(=O)NCCO + [H],93.8
methoxycarbonyl,COC(=O)COC(=O)NCCO,COC(=O)[CH]OC(=O)NCCO + [H],94.0
carbamoyl,NC(=O)COC(=O)NCCO,NC(=O)[CH]OC(=O)NCCO + [H],95.0
methylthio,CSCOC(=O)NCCO,CS[CH]OC(=O)NCCO + [H],95.7
chloro,O=C(NCCO)OCCl,O=C(NCCO)O[CH]Cl + [H],96.5
cyclopropyl,O=C(NCCO)OCC1CC1,O=C(NCCO)O[CH]C1CC1 + [H],97.0
mercapto,O=C(NCCO)OCS,O=C(NCCO)O[CH]S + [H],97.1
dimethylamino,CN(C)COC(=O)NCCO,CN(C)[CH]OC(=O)NCCO + [H],97.1
amino,NCOC(=O)NCCO,N[CH]OC(=O)NCCO + [H],97.7
hydroxy,O=C(NCCO)OCO,O=C(NCCO)O[CH]O + [H],97.9
methoxy,COCOC(=O)NCCO,CO[CH]OC(=O)NCCO + [H],98.0
methyl,CCOC(=O)NCCO,C[CH]OC(=O)NCCO + [H],98.2
ethyl,CCCOC(=O)NCCO,CC[CH]OC(=O)NCCO + [H],98.3
isopropyl,CC(C)COC(=O)NCCO,CC(C)[CH]OC(=O)NCCO + [H],98.6
acetamido,CC(=O)NCOC(=O)NCCO,CC(=O)N[CH]OC(=O)NCCO + [H],99.0
methylsulfonyl,CS(=O)(=O)COC(=O)NCCO,CS(=O)(=O)[CH]OC(=O)NCCO + [H],99.2
tert-butyl,CC(C)(C)COC(=O)NCCO,CC(C)(C)[CH]OC(=O)NCCO + [H],99.2
trifluoromethyl,O=C(NCCO)OCC(F)(F)F,O=C(NCCO)O[CH]C(F)(F)F + [H],99.3
nitro,O=C(NCCO)OC[N+](=O)[O-],O=C(NCCO)O[CH][N+](=O)[O-] + [H],99.4
bromo,O=C(NCCO)OCBr,O=C(NCCO)O[CH]Br + [H],99.4
H,COC(=O)NCCO,[CH2]OC(=O)NCCO + [H],99.6
hydroxymethyl,O=C(NCCO)OCCO,O=C(NCCO)O[CH]CO + [H],99.8
benzyl,O=C(NCCO)OCCc1ccccc1,O=C(NCCO)O[CH]Cc1ccccc1 + [H],99.9
aminomethyl,NCCOC(=O)NCCO,NC[CH]OC(=O)NCCO + [H],100.9
fluoro,O=C(NCCO)OCF,O=C(NCCO)O[CH]F + [H],101.9
acetoxy,CC(=O)OCOC(=O)NCCO,CC(=O)O[CH]OC(=O)NCCO + [H],102.0

substituent,molecule,product,bond dissociation enthalpy (kcal/mol)
vinyl,C=CCC(C#N)S(C)(=O)=O,C=C[CH]C(C#N)S(C)(=O)=O + [H],87.0
formyl,CS(=O)(=O)C(C#N)CC=O,CS(=O)(=O)C(C#N)[CH]C=O + [H],93.9
carboxy,CS(=O)(=O)C(C#N)CC(=O)O,CS(=O)(=O)C(C#N)[CH]C(=O)O + [H],97.0
2-hydroxyethyl,CS(=O)(=O)C(C#N)CCCO,CS(=O)(=O)C(C#N)[CH]CCO + [H],97.5
trimethylsilyl,C[Si](C)(C)CC(C#N)S(C)(=O)=O,C[Si](C)(C)[CH]C(C#N)S(C)(=O)=O + [H],97.5
cyclobutyl,CS(=O)(=O)C(C#N)CC1CCC1,CS(=O)(=O)C(C#N)[CH]C1CCC1 + [H],98.5
H,CC(C#N)S(C)(=O)=O,[CH2]C(C#N)S(C)(=O)=O + [H],102.4

## Hydrogenation of the C=N bond with [H][H]

substituent,molecule,product,reaction enthalpy (kcal/mol)
trifluoromethoxy,N=C(COC(F)(F)F)c1ccco1,NC(COC(F)(F)F)c1ccco1,-21.4
acetoxy,CC(=O)OCC(=N)c1ccco1,CC(=O)OCC(N)c1ccco1,-20.6
2-thienyl,N=C(Cc1cccs1)c1ccco1,NC(Cc1cccs1)c1ccco1,-19.8
4-methoxyphenyl,COc1ccc(CC(=N)c2ccco2)cc1,COc1ccc(CC(N)c2ccco2)cc1,-19.5
4-(trifluoromethyl)phenyl,N=C(Cc1ccc(C(F)(F)F)cc1)c1ccco1,NC(Cc1ccc(C(F)(F)F)cc1)c1ccco1,-19.4
carboxy,N=C(CC(=O)O)c1ccco1,NC(CC(=O)O)c1ccco1,-18.7
H,CC(=N)c1ccco1,CC(N)c1ccco1,-17.9